## Geometry, computed (gas phase, Å, at the energy minimum)

21
C6H11NO3
H 0.523 -0.555 1.763
H 0.847 3.116 0.819
H 1.237 1.406 -2.794
N 1.388 1.160 1.186
H 2.685 1.944 -1.916
C 1.718 1.444 -1.822
O -1.624 -0.757 0.578
H -3.310 -2.666 0.552
C 1.411 2.324 0.324
O 0.861 2.174 -0.961
H 2.454 2.639 0.241
C -2.307 -2.992 0.814
H -2.109 -3.981 0.417
H -0.384 -0.000 -0.896
C -1.292 -2.029 0.279
H -2.237 -3.012 1.900
H -1.240 1.170 0.119
H 1.881 0.426 -1.458
C -0.693 0.233 0.118
O -0.294 -2.324 -0.328
C 0.484 0.280 1.066
SMILES: COC/N=C\COC(C)=O

20
C4H9BN2O4
H 1.177 2.055 0.399
H 0.542 2.380 2.925
H -1.581 -1.233 -1.168
H 1.007 -3.879 -2.332
O 0.802 -2.792 -0.201
O -1.125 2.950 -0.337
H 0.348 0.741 2.821
C -0.844 2.529 0.757
N 0.777 1.553 2.396
O -0.134 -0.687 1.265
H -0.018 1.021 -1.353
B 0.310 -2.353 -1.379
H -0.652 -0.774 -2.583
N -0.044 0.154 -0.842
O 0.520 -3.073 -2.516
H 0.524 -2.214 0.528
C 0.374 1.648 1.019
C -0.568 -1.032 -1.530
C 0.046 0.248 0.487
H -1.461 2.758 1.645
SMILES: N[C@H](C=O)C(=O)NCB(O)O